Computed heats of reaction (isolated molecules, 298.15 K, ±3 kJ/mol)

reaction,ΔH (kJ/mol)
OCc1cnccc1O + ClCl → Oc1ccncc1C(O)Cl + Cl,-134.9
C#CCCCC#N + [H][H] → C=CCCCC#N,-168.3
C=CCC(=O)CC(N)=O + ClCl → C=CCC(=O)C(Cl)C(N)=O + Cl,-100.2
NCCS(=O)(=O)NCCc1ccccc1 + C → CCc1ccccc1 + CNS(=O)(=O)CCN,23.9
C#Cc1ccc(-c2ccc(N)cc2)o1 + ClCl → C#Cc1ccc(-c2ccc(N)cc2Cl)o1 + Cl,-115.4
CCc1cc[nH]c1 + ClCl → ClCCc1cc[nH]c1 + Cl,-123.8
C=CCCCC(Cl)C(N)=O + ClCl → C=CCC(Cl)CC(Cl)C(N)=O + Cl,-131.0
CC(=O)c1cc(C(C)(C)C)n[nH]1 + CN → CN=C(C)c1cc(C(C)(C)C)n[nH]1 + O,-5.1
COC(CC1CC1)(OC)S(C)=O + [H][H] → CCCCC(OC)(OC)S(C)=O,-146.3
CN(C)C1CCCCC1O + ClCl → CN(C)C1CCC(Cl)CC1O + Cl,-131.7
O=COC1CCCCN1 + OO → O=C(O)OC1CCCCN1 + O,-322.4